## Conformers, calculated (gas phase, atoms numbered as in the SMILES, hydrogens last, ±0.4 kJ/mol)

### O/N=C/[C@@H]1CCCCC[C@@H]2CC[C@@]21OCC1CCCC1

conformer	shape	energy above the lowest (kJ/mol)
1	H21-O1-N2-C3 -179°; N2-C3-C4-C5 -115°; C12-C13-O14-C15 63°; C13-O14-C15-C16 -163°; O14-C15-C16-C17 -61°	0.00
2	H21-O1-N2-C3 -180°; N2-C3-C4-C5 7°; C12-C13-O14-C15 169°; C13-O14-C15-C16 -152°; O14-C15-C16-C17 63°	7.82
3	H21-O1-N2-C3 -179°; N2-C3-C4-C5 -121°; C12-C13-O14-C15 41°; C13-O14-C15-C16 165°; O14-C15-C16-C17 178°	9.31
4	H21-O1-N2-C3 179°; N2-C3-C4-C5 119°; C12-C13-O14-C15 -67°; C13-O14-C15-C16 155°; O14-C15-C16-C17 177°	9.97

### O/N=C/[C@@H]1CCCCC[C@H]2CC[C@@]21OCC1CCCC1

conformer	shape	energy above the lowest (kJ/mol)
1	H21-O1-N2-C3 -180°; N2-C3-C4-C5 -119°; C12-C13-O14-C15 -71°; C13-O14-C15-C16 162°; O14-C15-C16-C17 -179°	0.00
2	H21-O1-N2-C3 -180°; N2-C3-C4-C5 -113°; C12-C13-O14-C15 -73°; C13-O14-C15-C16 158°; O14-C15-C16-C17 -61°	5.65
3	H21-O1-N2-C3 -180°; N2-C3-C4-C5 126°; C12-C13-O14-C15 -71°; C13-O14-C15-C16 160°; O14-C15-C16-C17 -62°	7.11
4	H21-O1-N2-C3 180°; N2-C3-C4-C5 127°; C12-C13-O14-C15 -70°; C13-O14-C15-C16 168°; O14-C15-C16-C17 61°	7.25
5	H21-O1-N2-C3 179°; N2-C3-C4-C5 14°; C12-C13-O14-C15 -72°; C13-O14-C15-C16 167°; O14-C15-C16-C17 -176°	11.74

### O/N=C/[C@@H]1CCCCC[C@H]2CC[C@]21OCC1CCCC1

conformer	shape	energy above the lowest (kJ/mol)
1	H21-O1-N2-C3 -179°; N2-C3-C4-C5 -117°; C12-C13-O14-C15 -40°; C13-O14-C15-C16 -168°; O14-C15-C16-C17 -178°	0.00
2	H21-O1-N2-C3 -180°; N2-C3-C4-C5 -116°; C12-C13-O14-C15 -62°; C13-O14-C15-C16 168°; O14-C15-C16-C17 62°	0.58
3	H21-O1-N2-C3 -180°; N2-C3-C4-C5 -116°; C12-C13-O14-C15 -63°; C13-O14-C15-C16 168°; O14-C15-C16-C17 61°	0.67
4	H21-O1-N2-C3 -180°; N2-C3-C4-C5 -3°; C12-C13-O14-C15 -56°; C13-O14-C15-C16 173°; O14-C15-C16-C17 60°	7.40

### CC(C)[C@@H]1C[C@@H]2NCNC[C@@H]21

conformer	shape	energy above the lowest (kJ/mol)
1	C1-C2-C4-C5 171°; C5 on C6 axial; C4 on C11 axial	0.00
2	C1-C2-C4-C5 -59°	11.44
3	C1-C2-C4-C5 -62°	11.95
4	C1-C2-C4-C5 174°; C5 on C6 axial; C4 on C11 axial	14.69
5	C1-C2-C4-C5 -63°	20.59

### CC(C)[C@@H]1C[C@@H]2NCNC[C@H]21

conformer	shape	energy above the lowest (kJ/mol)
1	C1-C2-C4-C5 -66°; C5 on C6 equatorial; C4 on C11 equatorial	0.00
2	C1-C2-C4-C5 52°; C5 on C6 equatorial; C4 on C11 equatorial	5.90
3	C1-C2-C4-C5 57°; C5 on C6 equatorial; C4 on C11 equatorial	6.83
4	C1-C2-C4-C5 -67°	12.54
5	C1-C2-C4-C5 -66°	16.88

### Cc1ccc(Sc2nc3c(n2C(N)=O)CCO3)cn1

conformer	shape	energy above the lowest (kJ/mol)
1	C4-C5-S6-C7 -46°; C5-S6-C7-N8 92°; C10-N11-C12-N13 174°; N11-C12-N13-H25 1°	0.00
2	C4-C5-S6-C7 52°; C5-S6-C7-N8 -88°; C10-N11-C12-N13 -175°; N11-C12-N13-H25 -179°	0.96
3	C4-C5-S6-C7 132°; C5-S6-C7-N8 94°; C10-N11-C12-N13 176°; N11-C12-N13-H25 -2°	3.72
4	C4-C5-S6-C7 156°; C5-S6-C7-N8 100°; C10-N11-C12-N13 176°; N11-C12-N13-H25 -5°	3.74